Calculated effects of one substituent (isolated molecules, 298.15 K, from a machine-learned potential, ±3 kJ/mol)

Addition of methanol to the carbonyl group with CO:

substituent,molecule,product,reaction enthalpy (kJ/mol)
silyl,CC(=O)OCC(=O)CC(O)[SiH3],COC(O)(COC(C)=O)CC(O)[SiH3],-39.7
fluoro,CC(=O)OCC(=O)CC(O)F,COC(O)(COC(C)=O)CC(O)F,-48.1
propargyl,C#CCC(O)CC(=O)COC(C)=O,C#CCC(O)CC(O)(COC(C)=O)OC,-34.0
H,CC(=O)OCC(=O)CCO,COC(O)(CCO)COC(C)=O,-36.9
hydroxymethyl,CC(=O)OCC(=O)CC(O)CO,COC(O)(COC(C)=O)CC(O)CO,-36.7

Bond dissociation enthalpy:

substituent,molecule,product,bond dissociation enthalpy (kJ/mol)
isopropyl,CC(=O)Nc1cccc(C(=O)OCC(C)C)c1,CC(=O)Nc1cc[c]c(C(=O)OCC(C)C)c1 + [H],478.4
carboxy,CC(=O)Nc1cccc(C(=O)OCC(=O)O)c1,CC(=O)Nc1cc[c]c(C(=O)OCC(=O)O)c1 + [H],479.3
chloro,CC(=O)Nc1cccc(C(=O)OCCl)c1,CC(=O)Nc1cc[c]c(C(=O)OCCl)c1 + [H],477.9
vinyl,C=CCOC(=O)c1cccc(NC(C)=O)c1,C=CCOC(=O)c1[c]ccc(NC(C)=O)c1 + [H],478.4
carbamoyl,CC(=O)Nc1cccc(C(=O)OCC(N)=O)c1,CC(=O)Nc1cc[c]c(C(=O)OCC(N)=O)c1 + [H],479.2

substituent,molecule,product,bond dissociation enthalpy (kJ/mol)
propargyl,C#CCCPc1ccc(C#N)cc1,C#CC[CH2] + N#Cc1ccc([PH])cc1,290.6
bromo,N#Cc1ccc(PCBr)cc1,N#Cc1ccc([PH])cc1 + [CH2]Br,280.7
cyanomethyl,N#CCCPc1ccc(C#N)cc1,[CH2]CC#N + N#Cc1ccc([PH])cc1,285.6
propynyl,CC#CCPc1ccc(C#N)cc1,[CH2]C#CC + N#Cc1ccc([PH])cc1,240.7
hydroxymethyl,N#Cc1ccc(PCCO)cc1,N#Cc1ccc([PH])cc1 + [CH2]CO,286.5